**Computed bond dissociation enthalpy by substituent (gas phase, 298.15 K, ±0.5 kcal/mol)**

substituent: molecule | product | bond dissociation enthalpy (kcal/mol)
H: C=C(C)Cc1ccccc1 | C=C(C)Cc1[c]cccc1 + [H] | 112.6
4-cyanophenyl: C=C(C)Cc1cccc(-c2ccc(C#N)cc2)c1 | C=C(C)Cc1[c]c(-c2ccc(C#N)cc2)ccc1 + [H] | 112.6
2-hydroxyethyl: C=C(C)Cc1cccc(CCO)c1 | C=C(C)Cc1[c]c(CCO)ccc1 + [H] | 112.7
fluoromethyl: C=C(C)Cc1cccc(CF)c1 | C=C(C)Cc1[c]c(CF)ccc1 + [H] | 112.5
chloro: C=C(C)Cc1cccc(Cl)c1 | C=C(C)Cc1[c]c(Cl)ccc1 + [H] | 114.4

hydroxy: ONC(=S)NC1CO1 | ON[C]=S + [NH]C1CO1 | 86.9
carboxy: O=C(O)NC(=S)NC1CO1 | O=C(O)N[C]=S + [NH]C1CO1 | 94.7
cyclobutyl: S=C(NC1CCC1)NC1CO1 | S=[C]NC1CCC1 + [NH]C1CO1 | 87.6
cyclopropyl: S=C(NC1CC1)NC1CO1 | S=[C]NC1CC1 + [NH]C1CO1 | 88.0
H: NC(=S)NC1CO1 | N[C]=S + [NH]C1CO1 | 88.4

chloro: Cc1ccc(Cl)s1 | Cc1[c]cc(Cl)s1 + [H] | 115.2
benzyl: Cc1ccc(Cc2ccccc2)s1 | Cc1[c]cc(Cc2ccccc2)s1 + [H] | 115.1
amino: Cc1ccc(N)s1 | Cc1[c]cc(N)s1 + [H] | 114.8
H: Cc1cccs1 | Cc1[c]ccs1 + [H] | 115.3
cyano: Cc1ccc(C#N)s1 | Cc1[c]cc(C#N)s1 + [H] | 116.1